**Proton affinities (calculated, gas phase, 298.15 K, ±2 kJ/mol)**

CCN1CCC(C(NC)NC(=O)OC)SC1CCO:

ion formed: atom, proton affinity (kJ/mol)
CCN1CCC(C(NC(=O)OC)[NH2+]C)SC1CCO: N, 975.6
CCN1CCC(C(NC)NC(=[OH+])OC)SC1CCO: O, 913.9

CCN1CCC(C=C(c2cnncn2)C(C)C)SC1:

CC[NH+]1CCC(C=C(c2cnncn2)C(C)C)SC1: N, 967.7
CCN1CCC(C=C(c2cnnc[nH+]2)C(C)C)SC1: N, 931.0
CCN1CCC(C=C(c2cn[nH+]cn2)C(C)C)SC1: N, 926.2
CCN1CCC(C=C(c2c[nH+]ncn2)C(C)C)SC1: N, 914.1
CCN1CCC(C=C(c2cnncn2)C(C)C)[SH+]C1: S, 883.6

CCN1CCCC1Br:

CC[NH+]1CCCC1Br: N, 914.9

CCN1CCCCCC1:

CC[NH+]1CCCCCC1: N, 986.9

CCN1CCCN1:

CC[NH+]1CCCN1: N, 955.3
CCN1CCC[NH2+]1: N, 940.9

CCN1CCCNC1:

CC[NH+]1CCCNC1: N, 986.7
CCN1CCC[NH2+]C1: N, 961.7